Computed bond dissociation enthalpies (gas phase, 298.15 K, machine-learned potential, ±1.9 kJ/mol)

CC(=O)CC(C)(C)[N+](=O)[O-]:

bond	radicals formed	bond dissociation enthalpy (kJ/mol)
C-C	methyl radical ([CH3]) + CC(C)(C[C]=O)[N+](=O)[O-]	359
C-C	acetyl radical (C[C]=O) + [CH2]C(C)(C)[N+](=O)[O-]	352
C-C	[CH2]C(C)=O + C[C](C)[N+](=O)[O-]	324
C-C	C[C](CC(C)=O)[N+](=O)[O-] + methyl radical ([CH3])	352
C-H	[CH2]C(=O)CC(C)(C)[N+](=O)[O-] + hydrogen atom ([H])	404
C-H	CC(=O)[CH]C(C)(C)[N+](=O)[O-] + hydrogen atom ([H])	395
C-H	[CH2]C(C)(CC(C)=O)[N+](=O)[O-] + hydrogen atom ([H])	431
C-N	C[C](C)CC(C)=O + O=[N+][O-]	255

glyoxal (O=CC=O):

bond	radicals formed	bond dissociation enthalpy (kJ/mol)
C-C	formyl radical ([CH]=O) + formyl radical ([CH]=O)	296
C-H	O=[C]C=O + hydrogen atom ([H])	367

CC(=S)OCc1ccc(C#N)cc1:

bond	radicals formed	bond dissociation enthalpy (kJ/mol)
C-C	methyl radical ([CH3]) + N#Cc1ccc(CO[C]=S)cc1	378
C-O	C[C]=S + N#Cc1ccc(C[O])cc1	397
C-O	CC([O])=S + [CH2]c1ccc(C#N)cc1	209
C-C	[CH2]OC(C)=S + N#Cc1cc[c]cc1	425
C-C	CC(=S)OCc1cc[c]cc1 + [C]#N	558
C-H	[CH2]C(=S)OCc1ccc(C#N)cc1 + hydrogen atom ([H])	381
C-H	CC(=S)O[CH]c1ccc(C#N)cc1 + hydrogen atom ([H])	356
C-H	CC(=S)OCc1[c]cc(C#N)cc1 + hydrogen atom ([H])	476
C-H	CC(=S)OCc1c[c]c(C#N)cc1 + hydrogen atom ([H])	479

NCC(=O)C=O:

bond	radicals formed	bond dissociation enthalpy (kJ/mol)
C-N	amino radical ([NH2]) + [CH2]C(=O)C=O	329
C-C	[CH2]N + O=[C]C=O	319
C-C	NC[C]=O + formyl radical ([CH]=O)	299
N-H	[NH]CC(=O)C=O + hydrogen atom ([H])	422
C-H	N[CH]C(=O)C=O + hydrogen atom ([H])	298
C-H	NCC(=O)[C]=O + hydrogen atom ([H])	369